Geometry, calculated (gas phase, Å, at the energy minimum)

22
C5H8FN5O2S
N -3.04 0.85 0.42
H 0.35 -1.06 -1.35
C 2.59 -1.95 1.73
C 0.99 -0.23 -1.09
H 1.88 -1.74 2.53
C -1.13 1.01 -1.19
F -1.53 0.17 -2.25
H 0.63 1.70 -0.54
C -1.82 0.39 0.03
S -2.38 -0.96 1.86
O 1.66 0.43 1.13
N 0.29 1.03 -1.21
H -2.59 2.41 -1.25
H 3.47 -1.33 1.87
O 1.99 -1.69 0.46
N -1.30 -0.61 0.71
H -1.25 2.72 -2.20
H 1.84 -0.25 -1.78
N -3.49 0.19 1.44
H 2.86 -3.00 1.72
C 1.56 -0.44 0.29
N -1.59 2.34 -1.33
SMILES: COC(=O)CN[C@@](N)(F)c1nnsn1

47
C14H27N3O2S
H -2.77 -1.45 1.95
H 0.04 0.13 -4.56
C 1.92 0.77 -2.71
H -0.67 0.91 -2.42
C 0.03 0.23 1.35
C -1.14 -0.71 0.97
H -1.04 -1.95 -1.44
N -2.08 -0.73 2.10
C -1.43 -0.94 -1.63
H 0.90 -1.50 -0.36
H -0.01 2.99 3.28
H -2.93 -0.63 -0.15
S 1.51 -1.94 -3.06
H 0.28 1.30 -0.45
H 0.84 0.97 6.80
H 2.44 -0.72 -0.58
C 0.89 0.61 0.15
C 1.36 -0.57 -0.69
C 0.03 -1.95 -4.11
H 1.36 2.22 2.53
H 2.55 1.48 6.71
H 0.30 -2.19 -5.13
H 1.69 1.69 -2.17
H -1.59 -0.94 2.96
C 0.38 2.02 2.95
H -1.94 0.78 -0.39
C -1.90 -0.31 -0.30
H 2.97 0.54 -2.58
C -0.58 -0.55 -3.98
H -1.39 1.22 2.39
N -0.50 1.45 1.97
H -0.68 -2.70 -3.75
H -2.33 -1.06 -2.22
C 1.06 -0.38 -2.18
C -0.43 -0.16 -2.50
H 0.64 -0.33 2.07
H -0.71 -1.70 0.80
N -1.93 -0.41 -4.49
C 1.75 0.96 6.20
H 1.75 0.95 -3.77
O 1.54 1.67 4.98
C 0.56 1.17 4.20
O -0.09 0.20 4.49
H -1.92 -0.37 -5.51
H 2.03 -0.07 6.00
H -2.51 -1.20 -4.24
H 1.74 1.20 0.50
SMILES: COC(=O)CN[C@@H]1CC[C@@]2(C)SC[C@@H](N)[C@H]2CC[C@@H]1N

47
C14H27N3O2S
C -1.04 0.61 -1.32
S 2.19 1.12 3.35
H 0.10 -0.60 4.02
C 0.22 -0.24 -1.02
H 0.07 4.33 3.69
H -0.81 0.91 3.82
H 0.13 2.77 4.16
C -0.62 -2.15 -2.33
H -1.03 -2.55 -1.39
C 0.36 1.82 1.50
C -0.08 -3.33 -3.08
H -1.13 -0.46 2.76
C -0.62 -5.24 -4.30
O 1.09 -3.62 -3.16
O -1.06 -4.06 -3.62
C -1.16 1.92 -0.54
H -1.46 -1.72 -2.88
H -2.12 2.36 -0.84
H 2.60 3.48 3.42
H 1.03 1.80 0.63
C -1.08 1.87 0.98
H -1.52 -5.72 -4.67
C 0.74 0.57 2.33
C 0.79 3.08 2.26
C 2.23 2.79 2.66
N -0.10 3.38 3.38
H 0.04 -4.98 -5.12
C 0.16 -0.99 0.34
H -0.94 1.90 -2.90
H -0.50 0.37 -3.26
H -1.90 -0.02 -1.03
H -0.85 -0.95 0.75
H -1.68 1.04 1.35
H 1.31 -1.65 -2.04
C -0.34 0.08 3.29
H 2.12 -0.29 0.92
N -1.17 0.93 -2.74
C 1.18 -0.57 1.41
H -1.55 2.77 1.39
H 0.75 3.93 1.57
H 1.09 0.42 -1.03
H 1.41 -1.43 2.03
H 2.90 2.83 1.80
H 0.34 -2.04 0.13
N 0.43 -1.16 -2.14
H -0.38 2.60 -0.91
H -0.09 -5.89 -3.61
SMILES: COC(=O)CN[C@@H]1CC[C@@]2(C)SC[C@H](N)[C@@H]2CC[C@H]1N

47
C16H27NO3
H -0.65 2.59 -0.76
H -0.63 0.70 2.63
O 1.33 4.23 -1.08
C 1.95 3.22 -1.32
H -1.35 -3.86 -1.30
H 0.97 -0.16 1.30
H 1.11 -3.96 1.19
C 1.94 1.98 -0.45
C 0.52 -2.10 2.08
C -0.98 -3.81 0.83
H -1.85 0.61 -0.94
C -0.81 0.48 -0.60
C 2.86 4.23 -3.21
C -1.21 -1.80 -0.78
H 0.15 -4.13 2.64
C -0.79 -3.25 -0.58
H 3.56 3.96 -4.00
H -2.03 -1.29 2.06
H 0.26 -3.37 -0.85
H 1.49 -2.06 2.56
H -2.45 2.21 0.71
H -2.30 -1.77 -0.90
C -1.91 -0.47 1.35
O -0.05 0.09 -1.73
H -1.29 -1.10 -2.87
H -1.88 -3.40 1.29
H -1.20 2.92 1.71
H -1.14 -4.89 0.77
O 2.77 3.08 -2.37
H 1.85 1.10 -1.10
C -0.84 -0.76 0.30
H -0.20 -1.77 2.83
N 0.89 1.96 0.55
H 3.22 5.08 -2.65
C 0.54 -1.09 0.93
H 2.91 1.92 0.04
C -0.46 1.83 0.01
H 0.92 2.84 1.05
H 1.21 -1.43 0.14
H -2.87 -0.35 0.84
C -1.57 0.82 2.10
H 1.89 4.46 -3.63
C -0.56 -1.20 -2.07
C 0.24 -3.56 1.71
H 0.27 -1.81 -2.42
H -2.34 1.03 2.85
C -1.47 2.02 1.15
SMILES: COC(=O)CN[C@@H]1CCC[C@@]23CCCCC[C@@H]2CO[C@H]13

36
C10H19F2N3O2
H -3.85 -0.53 -0.82
C 0.04 0.50 -0.03
H 0.38 0.53 -1.08
H -1.19 1.81 1.14
H 1.77 0.81 1.01
H 0.40 2.44 0.83
C 1.78 -1.12 0.43
N 1.10 0.08 0.87
H -1.93 -1.92 -1.25
H 5.70 -1.81 0.83
O 3.71 -2.37 0.94
N -1.00 -0.53 -0.02
H 1.89 -1.18 -0.66
H -1.46 3.62 -0.40
O 3.76 -0.18 1.43
C 3.18 -1.15 1.00
C -0.43 1.90 0.37
C -1.74 -0.84 -1.23
C 5.06 -2.46 1.41
H -0.07 3.11 -1.37
H 1.25 -2.02 0.74
H -3.36 -0.26 -2.49
C -1.52 -0.90 1.20
H -2.96 1.54 -0.08
H -3.86 1.90 -1.53
H -1.96 2.52 -2.55
F -2.73 -0.30 1.52
C -3.06 -0.10 -1.45
H -0.83 -0.68 2.01
C -2.96 1.39 -1.16
N -1.74 1.96 -1.73
C -0.93 2.74 -0.80
H -1.07 -0.62 -2.06
H 5.11 -2.16 2.46
H 5.34 -3.50 1.30
F -1.82 -2.24 1.22
SMILES: COC(=O)CN[C@@H]1CCNCCCN1C(F)F

23
C6H12N2O3
C 1.62 1.23 1.94
H -1.85 0.97 -0.47
C -0.86 -0.20 -1.94
H -0.59 1.36 1.83
O 0.21 -0.44 -2.44
H 2.31 1.22 1.09
H 1.69 0.51 3.84
O 0.07 -0.54 2.07
H -1.45 -1.78 -3.95
H 1.59 2.23 2.36
C 1.37 -0.95 2.50
N 0.17 0.74 0.03
C 0.23 0.75 1.46
H -1.32 -0.10 -4.52
C -1.92 -0.80 -3.93
H 1.92 -1.39 1.66
H -2.93 -0.85 -4.31
H -1.42 -0.67 0.03
C -1.07 0.22 -0.51
H 0.95 0.24 -0.38
H 1.26 -1.67 3.29
O -2.03 -0.32 -2.58
N 2.06 0.25 2.93
SMILES: COC(=O)CN[C@@H]1CNCO1